## Binding of pairs of molecules, calculated (gas phase, best geometry found, against the relaxed molecules far apart, ±0.1 kcal/mol)

pair: binding energy (kcal/mol) | closest contact
- toluene (Cc1ccccc1) with ethylene glycol (OCCO): 5.3 | C···H 2.51 Å